# Computed bond dissociation enthalpy by substituent (gas phase, 298.15 K, ±0.02 eV)

{"substituent": "ethyl", "molecule": "CCCNC(=O)NCSC", "product": "CCCN[C]=O + CSC[NH]", "bond_dissociation_enthalpy_ev": 4.079}
{"substituent": "isopropyl", "molecule": "CSCNC(=O)NCC(C)C", "product": "CSC[NH] + CC(C)CN[C]=O", "bond_dissociation_enthalpy_ev": 4.096}
{"substituent": "methylthio", "molecule": "CSCNC(=O)NCSC", "product": "CSC[NH] + CSCN[C]=O", "bond_dissociation_enthalpy_ev": 4.098}
{"substituent": "methoxy", "molecule": "COCNC(=O)NCSC", "product": "COCN[C]=O + CSC[NH]", "bond_dissociation_enthalpy_ev": 4.142}
{"substituent": "carboxy", "molecule": "CSCNC(=O)NCC(=O)O", "product": "CSC[NH] + O=[C]NCC(=O)O", "bond_dissociation_enthalpy_ev": 4.149}
{"substituent": "carbamoyl", "molecule": "CSCNC(=O)NCC(N)=O", "product": "CSC[NH] + NC(=O)CN[C]=O", "bond_dissociation_enthalpy_ev": 4.158}
{"substituent": "trifluoromethyl", "molecule": "CSCNC(=O)NCC(F)(F)F", "product": "CSC[NH] + O=[C]NCC(F)(F)F", "bond_dissociation_enthalpy_ev": 4.171}
{"substituent": "chloro", "molecule": "CSCNC(=O)NCCl", "product": "CSC[NH] + O=[C]NCCl", "bond_dissociation_enthalpy_ev": 4.179}

{"substituent": "propynyl", "molecule": "CC#CC(CS)N=O", "product": "CC#CC([CH]S)N=O + [H]", "bond_dissociation_enthalpy_ev": 3.921}
{"substituent": "methoxy", "molecule": "COC(CS)N=O", "product": "COC([CH]S)N=O + [H]", "bond_dissociation_enthalpy_ev": 3.939}
{"substituent": "4-methylphenyl", "molecule": "Cc1ccc(C(CS)N=O)cc1", "product": "Cc1ccc(C([CH]S)N=O)cc1 + [H]", "bond_dissociation_enthalpy_ev": 3.978}
{"substituent": "2-furyl", "molecule": "O=NC(CS)c1ccco1", "product": "O=NC([CH]S)c1ccco1 + [H]", "bond_dissociation_enthalpy_ev": 3.983}
{"substituent": "H", "molecule": "O=NCCS", "product": "O=NC[CH]S + [H]", "bond_dissociation_enthalpy_ev": 3.996}
{"substituent": "acetamido", "molecule": "CC(=O)NC(CS)N=O", "product": "CC(=O)NC([CH]S)N=O + [H]", "bond_dissociation_enthalpy_ev": 4.023}

{"substituent": "isopropenyl", "molecule": "C=C(C)CC(=O)CC(O)c1ccc(C#N)cc1", "product": "C=C(C)CC(=O)CC([O])c1ccc(C#N)cc1 + [H]", "bond_dissociation_enthalpy_ev": 4.662}
{"substituent": "bromo", "molecule": "N#Cc1ccc(C(O)CC(=O)CBr)cc1", "product": "N#Cc1ccc(C([O])CC(=O)CBr)cc1 + [H]", "bond_dissociation_enthalpy_ev": 4.703}
{"substituent": "H", "molecule": "CC(=O)CC(O)c1ccc(C#N)cc1", "product": "CC(=O)CC([O])c1ccc(C#N)cc1 + [H]", "bond_dissociation_enthalpy_ev": 4.713}
{"substituent": "difluoromethyl", "molecule": "N#Cc1ccc(C(O)CC(=O)CC(F)F)cc1", "product": "N#Cc1ccc(C([O])CC(=O)CC(F)F)cc1 + [H]", "bond_dissociation_enthalpy_ev": 4.714}
{"substituent": "fluoro", "molecule": "N#Cc1ccc(C(O)CC(=O)CF)cc1", "product": "N#Cc1ccc(C([O])CC(=O)CF)cc1 + [H]", "bond_dissociation_enthalpy_ev": 4.724}
{"substituent": "mercapto", "molecule": "N#Cc1ccc(C(O)CC(=O)CS)cc1", "product": "N#Cc1ccc(C([O])CC(=O)CS)cc1 + [H]", "bond_dissociation_enthalpy_ev": 4.731}
{"substituent": "aminomethyl", "molecule": "N#Cc1ccc(C(O)CC(=O)CCN)cc1", "product": "N#Cc1ccc(C([O])CC(=O)CCN)cc1 + [H]", "bond_dissociation_enthalpy_ev": 4.759}